Computed proton affinities (isolated molecules, 298.15 K, from a machine-learned potential, ±0.019 eV)

**C#Cc1cc(OC(C)=O)cc(C=C)n1**

| ion formed | atom | proton affinity (eV) |
| --- | --- | --- |
| C#Cc1cc(OC(C)=O)cc(C=C)[nH+]1 | N | 9.912 |
| C#Cc1cc(OC(C)=[OH+])cc(C=C)n1 | O | 8.434 |

**CN(C)CN=C=S**

| ion formed | atom | proton affinity (eV) |
| --- | --- | --- |
| C[NH+](C)CN=C=S | N | 9.487 |

**C#CC(C)=C=O**

| ion formed | atom | proton affinity (eV) |
| --- | --- | --- |
| C#CC(C)=C=[OH+] | O | 6.936 |